# Calculated proton affinities (gas phase, 298.15 K, from a machine-learned potential, ±0.02 eV)

## CN(C)CC(=O)C=CC(N)=O

| ion formed | atom | proton affinity (eV) |
| --- | --- | --- |
| C[NH+](C)CC(=O)C=CC(N)=O | N | 10.236 |
| CN(C)CC(=O)C=CC(N)=[OH+] | O | 9.318 |

## CC(O)([SiH3])C#N

| ion formed | atom | proton affinity (eV) |
| --- | --- | --- |
| CC(O)([SiH3])C#[NH+] | N | 8.250 |
| CC([OH2+])([SiH3])C#N | O | 7.569 |

## NC=CC=C[SiH3]

| ion formed | atom | proton affinity (eV) |
| --- | --- | --- |
| [NH3+]C=CC=C[SiH3] | N | 8.953 |

## C=CC=CC=CC(=O)OC

| ion formed | atom | proton affinity (eV) |
| --- | --- | --- |
| C=CC=CC=CC(=[OH+])OC | O | 9.029 |

## CC(=O)C1(CCN)CC(NO)(C(C)(C)C)C1C(N)=O

| ion formed | atom | proton affinity (eV) |
| --- | --- | --- |
| CC(=O)C1(CCN)CC([NH2+]O)(C(C)(C)C)C1C(N)=O | N | 10.346 |
| CC(=O)C1(CC[NH3+])CC(NO)(C(C)(C)C)C1C(N)=O | N | 10.217 |
| CC(=O)C1(CCN)CC(NO)(C(C)(C)C)C1C(N)=[OH+] | O | 9.879 |

## O=C(O)c1ccc(OC(F)(F)F)c2[nH]nnc12

| ion formed | atom | proton affinity (eV) |
| --- | --- | --- |
| O=C(O)c1ccc(OC(F)(F)F)c2[nH]n[nH+]c12 | N | 9.426 |
| OC(=[OH+])c1ccc(OC(F)(F)F)c2[nH]nnc12 | O | 8.987 |
| O=C(O)c1ccc(OC(F)(F)F)c2[nH][nH+]nc12 | N | 8.489 |
| O=C(O)c1ccc([OH+]C(F)(F)F)c2[nH]nnc12 | O | 6.511 |

## C=CCNC(=O)NCC(C)C

| ion formed | atom | proton affinity (eV) |
| --- | --- | --- |
| C=CCNC(=[OH+])NCC(C)C | O | 9.716 |

## NCCCCCC(=O)O

| ion formed | atom | proton affinity (eV) |
| --- | --- | --- |
| [NH3+]CCCCCC(=O)O | N | 10.190 |

## COc1ccc(C2CCC([Si](C)(C)C)CC2)cc1

| ion formed | atom | proton affinity (eV) |
| --- | --- | --- |
| C[OH+]c1ccc(C2CCC([Si](C)(C)C)CC2)cc1 | O | 8.310 |